Computed conformers (isolated molecules, atoms numbered as in the SMILES, hydrogens last, machine-learned potential, ±0.4 kJ/mol)

**C=CC/C=C/[C@@H](Br)C=O**

conformer: shape | relative energy (kJ/mol)
1: C1-C2-C3-C4 -115°; C2-C3-C4-C5 11°; C4-C5-C6-Br7 120°; C5-C6-C8-O9 123° | 0.00
2: C1-C2-C3-C4 116°; C2-C3-C4-C5 119°; C4-C5-C6-Br7 120°; C5-C6-C8-O9 122° | 0.21
3: C1-C2-C3-C4 117°; C2-C3-C4-C5 -10°; C4-C5-C6-Br7 120°; C5-C6-C8-O9 122° | 0.32
4: C1-C2-C3-C4 118°; C2-C3-C4-C5 119°; C4-C5-C6-Br7 112°; C5-C6-C8-O9 0° | 0.43
5: C1-C2-C3-C4 -12°; C2-C3-C4-C5 114°; C4-C5-C6-Br7 109°; C5-C6-C8-O9 0° | 0.74

**CO[C@@H]1OC[C@@H](N[C@@H]2CCOC[C@H]3CCC[C@@H]32)C[C@@H]1C(=O)O**

1: C1-O2-C3-O4 -69°; C5-C6-N7-C8 -86°; C6-N7-C8-C9 -69°; C18-C19-C20-O21 -156°; C19-C20-O22-H49 177°; hydrogen bond N7-H···O11 2.29 Å | 0.00
2: C1-O2-C3-O4 -65°; C5-C6-N7-C8 -158°; C6-N7-C8-C9 -79°; C18-C19-C20-O21 2°; C19-C20-O22-H49 -180° | 1.59
3: C1-O2-C3-O4 -70°; C5-C6-N7-C8 -87°; C6-N7-C8-C9 -68°; C18-C19-C20-O21 -153°; C19-C20-O22-H49 178° | 4.54
4: C1-O2-C3-O4 -66°; C5-C6-N7-C8 -141°; C6-N7-C8-C9 -65°; C18-C19-C20-O21 3°; C19-C20-O22-H49 -179° | 6.86
5: C1-O2-C3-O4 -63°; C5-C6-N7-C8 -88°; C6-N7-C8-C9 -73°; C18-C19-C20-O21 -36°; C19-C20-O22-H49 179°; O2 on C3 equatorial; N7 on C6 equatorial; C20 on C19 axial | 10.19

**CO[C@@H]1OC[C@@H](N[C@@H]2CCOC[C@H]3CCC[C@H]32)C[C@@H]1C(=O)O**

1: C1-O2-C3-O4 -61°; C5-C6-N7-C8 -130°; C6-N7-C8-C9 -68°; C18-C19-C20-O21 20°; C19-C20-O22-H49 9°; O2 on C3 equatorial; N7 on C6 equatorial; C20 on C19 axial; hydrogen bond O22-H···O2 1.77 Å | 0.00
2: C1-O2-C3-O4 -63°; C5-C6-N7-C8 -76°; C6-N7-C8-C9 -84°; C18-C19-C20-O21 -39°; C19-C20-O22-H49 179°; O2 on C3 equatorial; N7 on C6 equatorial; C20 on C19 axial | 5.77
3: C1-O2-C3-O4 -68°; C5-C6-N7-C8 -135°; C6-N7-C8-C9 68°; C18-C19-C20-O21 -153°; C19-C20-O22-H49 177° | 7.92
4: C1-O2-C3-O4 -64°; C5-C6-N7-C8 -63°; C6-N7-C8-C9 -61°; C18-C19-C20-O21 96°; C19-C20-O22-H49 -5°; hydrogen bond O22-H···O2 1.81 Å | 8.25
5: C1-O2-C3-O4 -64°; C5-C6-N7-C8 -157°; C6-N7-C8-C9 -79°; C18-C19-C20-O21 97°; C19-C20-O22-H49 -5°; hydrogen bond O22-H···O2 1.81 Å | 15.79